# Deprotonation enthalpies (computed, isolated molecules, 298.15 K, ±2 kJ/mol)

## CCCC#CC[N+](=O)[O-]

ion formed,atom,deprotonation enthalpy (kJ/mol)
CCCC#C[CH-][N+](=O)[O-],C,1428.9

## CN(C)CC#CCC(N)=O

ion formed,atom,deprotonation enthalpy (kJ/mol)
CN(C)CC#C[CH-]C(N)=O,C,1482.1
CN(C)CC#CCC([NH-])=O,N,1488.5

## CN(C)CC#CCCN

ion formed,atom,deprotonation enthalpy (kJ/mol)
CN(C)CC#CCC[NH-],N,1635.0

## CN(C)CC#CCS

ion formed,atom,deprotonation enthalpy (kJ/mol)
CN(C)CC#CC[S-],S,1453.2

## CN(C)CC#CCS(C)(=O)=O

ion formed,atom,deprotonation enthalpy (kJ/mol)
CN(C)CC#C[CH-]S(C)(=O)=O,C,1459.7
[CH2-]S(=O)(=O)CC#CCN(C)C,C,1511.3

## COC(=O)CC#CCC(=O)OC

ion formed,atom,deprotonation enthalpy (kJ/mol)
COC(=O)[CH-]C#CCC(=O)OC,C,1469.1

## COC(=O)CC#CCC(F)(F)F

ion formed,atom,deprotonation enthalpy (kJ/mol)
COC(=O)[CH-]C#CCC(F)(F)F,C,1457.2

## COC(=O)CC#CCCc1ccccc1

ion formed,atom,deprotonation enthalpy (kJ/mol)
COC(=O)[CH-]C#CCCc1ccccc1,C,1473.3